Bond lengths and angles of CC(=O)c1ccccc1C(F)(F)F, calculated (gas phase, atoms numbered as in the SMILES, hydrogens last):

bond: length (Å)
C1-C2: 1.507
C2=O3: 1.212
C2-C4: 1.510
C4:C5: 1.395
C5:C6: 1.388
C6:C7: 1.388
C7:C8: 1.389
C8:C9: 1.392
C9-C10: 1.505
C10-F11: 1.340
C10-F12: 1.342
C10-F13: 1.335
C9:C4: 1.402

angle: value (degrees)
C1-C2-O3: 121.2
C1-C2-C4: 120.1
O3-C2-C4: 118.5
C2-C4-C5: 114.8
C2-C4-C9: 126.7
C5-C4-C9: 118.5
C4-C5-C6: 121.2
C5-C6-C7: 119.8
C6-C7-C8: 119.7
C7-C8-C9: 120.5
C8-C9-C10: 117.8
C8-C9-C4: 120.2
C10-C9-C4: 121.9
C9-C10-F11: 111.7